# Tautomeric equilibria, computed (gas phase, 298.15 K, from a machine-learned potential, ±0.5 kcal/mol)

tautomer A         tautomer B         ΔH (A to B) (kcal/mol)  ΔG (A to B) (kcal/mol)
C=C(O)OCCC=C(N)O   CC(=O)OCCCC(N)=O   -50.3                   -50.7
CC(=O)OCCC=C(N)O   CC(=O)OCCCC(N)=O   -23.1                   -22.9
C=C(O)OCCCC(=N)O   CC(=O)OCCCC(N)=O   -39.7                   -39.4
CC(=O)OCCCC(=N)O   CC(=O)OCCCC(N)=O   -13.2                   -13.2
C=C(O)OCCCC=O      CC(=O)OCCCC=O      -27.1                   -27.3
C=C(O)OCCC=CO      CC(=O)OCCCC=O      -33.1                   -33.9
CC(=O)OCCC=CO      CC(=O)OCCCC=O      -9.2                    -8.6
CC(=O)OCCCC=C(O)O  CC(=O)OCCCCC(=O)O  -24.6                   -26.1
C=C(O)OCCCCC(=O)O  CC(=O)OCCCCC(=O)O  -25.1                   -27.6
C=C(O)OCCCC=C(O)O  CC(=O)OCCCCC(=O)O  -50.4                   -52.3
C=C(O)OCCCCCO      CC(=O)OCCCCCO      -27.9                   -26.8
C=C(O)OCCCCF       CC(=O)OCCCCF       -26.8                   -27.3
C=C(O)OCCCCN       CC(=O)OCCCCN       -23.6                   -26.2